Conformers, calculated (gas phase, atoms numbered as in the SMILES, hydrogens last, ±0.1 kcal/mol):

**COc1ccc2ccc(CN)cc2c1C(F)(F)F**

conformer,shape,ΔE (kcal/mol)
1,C1-O2-C3-C4 -2°; C8-C9-C10-N11 53°; C9-C10-N11-H28 -176°; C13-C14-C15-F16 58°,0.00
2,C1-O2-C3-C4 -1°; C8-C9-C10-N11 75°; C9-C10-N11-H28 56°; C13-C14-C15-F16 58°,0.32
3,C1-O2-C3-C4 1°; C8-C9-C10-N11 167°; C9-C10-N11-H28 -69°; C13-C14-C15-F16 179°,0.64

**COc1ccc2ccc3ccccc3c2c1C(C)(C)C**

conformer,shape,ΔE (kcal/mol)
1,C1-O2-C3-C4 6°; C15-C16-C17-C18 -8°,0.00
2,C1-O2-C3-C4 75°; C15-C16-C17-C18 120°,1.47
3,C1-O2-C3-C4 71°; C15-C16-C17-C18 7°,1.49

**COc1ccc2cccc(N)c2c1OC**

conformer,shape,ΔE (kcal/mol)
1,C1-O2-C3-C4 2°; C9-C10-N11-H24 -23°; C12-C13-O14-C15 102°,0.00
2,C1-O2-C3-C4 106°; C9-C10-N11-H24 -23°; C12-C13-O14-C15 101°,0.28
3,C1-O2-C3-C4 5°; C9-C10-N11-H24 25°; C12-C13-O14-C15 104°,1.23
4,C1-O2-C3-C4 111°; C9-C10-N11-H24 24°; C12-C13-O14-C15 105°,1.31

**COc1ccc2ccccc2c1/C=C(/NC(C)=O)c1nnno1**

conformer,shape,ΔE (kcal/mol)
1,C1-O2-C3-C4 -5°; C11-C12-C13-C14 133°; C13-C14-N15-C16 10°; C14-N15-C16-C17 180°; C13-C14-C19-N20 163°,0.00
2,C1-O2-C3-C4 -1°; C11-C12-C13-C14 134°; C13-C14-N15-C16 9°; C14-N15-C16-C17 179°; C13-C14-C19-N20 162°,0.08
3,C1-O2-C3-C4 5°; C11-C12-C13-C14 61°; C13-C14-N15-C16 6°; C14-N15-C16-C17 175°; C13-C14-C19-N20 -170°,1.32
4,C1-O2-C3-C4 75°; C11-C12-C13-C14 136°; C13-C14-N15-C16 3°; C14-N15-C16-C17 -179°; C13-C14-C19-N20 162°,1.47
5,C1-O2-C3-C4 -7°; C11-C12-C13-C14 135°; C13-C14-N15-C16 15°; C14-N15-C16-C17 177°; C13-C14-C19-N20 -41°,3.15

**COc1ccc2ccccc2c1/C=C(\NC(C)=O)c1nnno1**

conformer,shape,ΔE (kcal/mol)
1,C1-O2-C3-C4 -16°; C11-C12-C13-C14 -132°; C13-C14-N15-C16 135°; C14-N15-C16-C17 -179°; C13-C14-C19-N20 -29°,0.00
2,C1-O2-C3-C4 -1°; C11-C12-C13-C14 49°; C13-C14-N15-C16 46°; C14-N15-C16-C17 -180°; C13-C14-C19-N20 177°,0.46
3,C1-O2-C3-C4 1°; C11-C12-C13-C14 48°; C13-C14-N15-C16 46°; C14-N15-C16-C17 175°; C13-C14-C19-N20 177°,0.73
4,C1-O2-C3-C4 -6°; C11-C12-C13-C14 143°; C13-C14-N15-C16 -32°; C14-N15-C16-C17 -177°; C13-C14-C19-N20 -178°,1.07
5,C1-O2-C3-C4 15°; C11-C12-C13-C14 -134°; C13-C14-N15-C16 35°; C14-N15-C16-C17 28°; C13-C14-C19-N20 175°,1.80

**COc1ccc2n[nH]nc2c1C**

conformer,shape,ΔE (kcal/mol)
1,C1-O2-C3-C4 0°,0.00
2,C1-O2-C3-C4 -71°,1.49